Conformers of OC[C@H]1C[C@@H]1c1ccc(F)cc1, computed (gas phase, atoms numbered as in the SMILES, hydrogens last, from a machine-learned potential, ±0.4 kJ/mol)

conformer	shape	energy above the lowest (kJ/mol)
1	H13-O1-C2-C3 50°; O1-C2-C3-C4 -154°; C4-C5-C6-C7 142°	0.00
2	H13-O1-C2-C3 -51°; O1-C2-C3-C4 83°; C4-C5-C6-C7 -126°	3.32
3	H13-O1-C2-C3 175°; O1-C2-C3-C4 83°; C4-C5-C6-C7 146°	4.00
4	H13-O1-C2-C3 -174°; O1-C2-C3-C4 -150°; C4-C5-C6-C7 -129°	4.04
5	H13-O1-C2-C3 -67°; O1-C2-C3-C4 -148°; C4-C5-C6-C7 -136°	5.17